## Reaction enthalpies from bond strengths, computed (gas phase, 298.15 K, bond dissociation enthalpies in kJ/mol, from a machine-learned potential, ±1.8 kJ/mol)

CCC(C)=O (2-butanone) + F (hydrogen fluoride) -> CF (fluoromethane) + CCC=O (propanal): ΔH 88.1 kJ/mol
  broken: C-C in CCC(C)=O (2-butanone) 353.0, F-H in F (hydrogen fluoride) 570.3
  formed: C-F in CF (fluoromethane) 461.5, C-H in CCC=O (propanal) 373.7